Geometry (calculated, gas phase, Å, at the energy minimum)

42
C12H18ClFN4O5S
N 1.8022 -0.2458 1.3353
H -1.2138 1.7515 -0.9963
H -0.0236 0.4170 2.7381
H 4.8029 0.0448 2.1459
C 3.0517 0.0663 0.9480
N 1.7398 -2.4739 -0.9209
N -1.1278 3.7314 1.8339
O -2.6928 -1.1175 -3.0534
H -1.3232 1.2663 -3.5954
H 1.6765 1.7000 -0.0063
H -0.8996 -0.8051 1.8215
O 3.3358 0.9244 0.1219
C -0.7257 0.3837 -3.8032
H -1.7108 -1.2209 -0.5963
H 2.0275 -2.0289 -1.7744
C -0.5113 0.2123 1.7832
C 4.1995 -0.6771 1.6047
C -1.7111 1.1653 1.6902
C -1.3055 2.5930 1.7288
C 0.6395 -1.9982 -0.3045
H -3.3519 1.7330 0.4536
C 0.5898 0.3071 0.7214
Cl 3.7355 -1.9674 2.7359
H 1.8802 -3.4670 -0.8463
C -1.1483 -0.4216 -1.0890
H 0.3277 0.5592 -3.6199
H -3.3597 1.4510 2.8622
H 4.7959 -1.1224 0.8151
F 1.1613 -0.0310 -1.5445
H -0.8959 0.0519 -4.8254
O 0.7860 1.6345 0.3847
C 0.2901 -0.5303 -0.5807
H -2.0251 1.0943 3.7139
C -2.6004 0.9418 0.4649
S -1.2897 -0.9603 -2.8063
C -1.8886 0.9041 -0.8810
H -2.6581 0.9749 -1.6494
H -3.1257 -0.0012 0.6270
O -0.4003 -2.0711 -2.9957
O -0.0149 -2.6114 0.5195
N -2.5330 0.8649 2.8677
H 1.6947 -1.0214 1.9715

Structure: CS(=O)(=O)[C@@H]1CC[C@](N)(C#N)C[C@@](O)(NC(=O)CCl)[C@@]1(F)C(N)=O